Distorted molecules: calculated forces (eV/Å, ±0.009) and positions (Å); atoms in the order of the SMILES, hydrogens last

# C=C[C@@H]1C[C@H]1/C=C/P(C)C

Energy above the relaxed shape: 0.408 eV

25
forces, positions
C 1.849 0.262 3.230 -0.383 1.865 -3.561
C -0.227 -0.959 -0.644 -0.297 0.576 -3.251
C 0.245 1.765 0.905 0.340 0.006 -2.053
C -0.977 -1.131 -1.005 1.100 -1.261 -2.119
C 0.264 -0.180 0.250 -0.260 -1.214 -1.415
C 0.731 2.936 0.367 -0.341 -1.411 0.064
C -0.757 -3.246 -1.175 -0.152 -0.394 0.988
P -0.231 0.315 0.645 -0.260 -0.764 2.734
C 0.204 -0.983 -0.789 -1.462 0.581 3.249
C -0.253 -1.593 1.503 1.294 0.065 3.277
H -0.510 -0.957 -0.685 0.057 2.653 -2.890
H -1.320 0.862 -2.483 -0.828 2.194 -4.408
H 0.208 0.566 0.453 -0.713 -0.178 -3.955
H -0.507 -0.824 -0.637 0.772 0.780 -1.366
H 0.075 0.425 0.494 1.123 -1.817 -3.069
H 0.661 -0.026 0.507 1.954 -1.373 -1.508
H 0.161 -0.017 0.041 -1.080 -1.657 -1.975
H -0.212 -0.683 0.433 -0.503 -2.410 0.385
H 0.217 1.268 -0.622 0.010 0.600 0.693
H -0.057 0.237 -0.073 -1.153 1.544 2.864
H -0.004 0.110 0.684 -1.508 0.597 4.318
H 0.143 0.244 0.012 -2.447 0.292 2.871
H 0.075 0.075 -0.107 2.139 -0.548 2.971
H 0.227 1.350 -0.415 1.361 1.033 2.873
H -0.005 0.184 -0.886 1.305 0.085 4.396

# CN(CF)C(=O)COc1ccccc1

Energy above the relaxed shape: 7.333 eV

26
forces, positions
C 2.548 -3.262 -1.554 -2.923 -1.237 -0.251
N -0.235 -12.625 1.275 -1.882 -0.347 -0.959
C -1.008 14.058 -4.081 -2.156 0.826 -0.743
F 0.256 -0.746 0.718 -1.851 1.473 0.453
C -1.782 -1.406 0.243 -0.768 -1.052 -1.508
O 0.260 3.584 0.304 -0.793 -2.298 -1.644
C -0.943 -5.193 -0.372 0.342 -0.083 -1.920
O -2.598 6.124 -3.416 0.615 0.782 -0.997
C 1.151 14.376 1.019 1.249 0.587 0.058
C 1.793 -18.310 0.796 1.488 -0.505 0.473
C 4.101 2.750 7.815 2.192 -0.917 1.521
C -0.571 -7.731 -2.033 2.594 0.249 2.435
C 0.881 10.264 -0.456 2.278 1.422 2.035
C -2.669 -3.982 -1.842 1.765 1.812 0.817
H -0.729 1.180 0.338 -3.355 -0.826 0.617
H -0.331 1.051 0.296 -3.557 -1.753 -0.991
H 0.040 0.917 -0.220 -2.400 -2.151 0.141
H 2.028 -1.079 0.474 -3.266 1.181 -0.953
H -2.165 -1.164 2.420 -1.451 1.482 -1.624
H 1.699 -1.035 -0.442 1.123 -0.757 -2.085
H -0.549 1.830 -1.739 0.080 0.244 -2.862
H -0.045 3.149 1.205 1.267 -1.559 -0.178
H -1.522 0.878 -2.104 2.640 -1.847 2.040
H 0.934 -0.454 1.673 3.136 0.078 3.294
H -0.933 -2.856 -0.523 2.673 2.449 2.574
H 0.390 -0.321 0.206 1.454 2.807 0.498

# CO[C@@](O)(COc1ccccc1)CC(=O)O

Energy above the relaxed shape: 0.686 eV

30
forces, positions
C 0.016 0.009 -0.011 -0.739 3.477 1.957
O -0.014 0.005 0.025 -0.027 2.940 0.852
C 0.034 -0.012 -0.002 0.030 1.546 0.778
O -0.019 0.020 -0.009 -1.264 1.027 0.895
C 0.040 -0.078 0.029 0.621 1.297 -0.609
O 0.311 -0.066 0.027 1.068 -0.041 -0.747
C -2.112 1.586 0.146 0.284 -0.965 -1.385
C -0.390 0.101 -0.057 0.933 -2.155 -1.714
C 0.027 0.002 -0.004 0.237 -3.167 -2.355
C 0.139 0.311 0.187 -1.107 -3.001 -2.681
C -0.062 2.236 1.011 -1.744 -1.816 -2.344
C 5.422 -9.505 -3.044 -1.124 -0.685 -1.654
C -0.032 -0.009 -0.022 0.961 0.975 1.863
C 0.009 -0.010 0.019 0.942 -0.526 1.925
O 0.006 0.005 -0.001 -0.063 -1.200 1.898
O -0.003 0.053 -0.008 2.157 -1.062 2.081
H -0.004 -0.001 0.001 -0.762 4.550 1.798
H 0.000 -0.005 -0.005 -1.752 3.085 1.999
H -0.003 -0.001 -0.001 -0.230 3.275 2.901
H 0.004 -0.016 0.009 -1.195 0.123 1.240
H -0.007 0.008 -0.019 -0.112 1.566 -1.367
H 0.006 0.018 0.001 1.502 1.925 -0.725
H -0.024 0.065 0.014 1.980 -2.258 -1.467
H 0.007 -0.017 -0.004 0.748 -4.085 -2.609
H -0.024 0.078 0.024 -1.649 -3.789 -3.184
H -0.100 -0.194 -0.109 -2.790 -1.677 -2.580
H -3.233 5.450 1.791 -1.587 0.103 -1.396
H 0.023 0.003 0.000 1.973 1.333 1.703
H -0.002 0.002 0.010 0.615 1.328 2.835
H -0.009 -0.040 0.001 2.030 -2.018 2.129

# CO[C@@](O)([SiH3])CC1CCC1

Energy above the relaxed shape: 2.178 eV

26
forces, positions
C 6.549 -1.187 -1.369 -0.347 2.390 1.813
O -1.745 3.483 3.499 -0.119 1.573 0.528
C -5.550 -6.675 -1.386 1.086 0.922 0.597
O 5.912 4.210 0.754 2.137 1.597 0.550
Si -0.897 -0.994 0.413 1.306 -0.271 2.104
C 2.979 -1.179 0.345 0.883 0.085 -0.729
C 1.039 -0.573 1.051 -0.196 -0.948 -0.780
C 0.853 -2.674 2.473 -0.412 -1.728 -2.095
C -2.937 -1.495 -3.064 -1.873 -1.671 -1.762
C -1.723 3.147 0.817 -1.616 -0.510 -0.892
H -0.580 -0.892 0.691 -0.413 1.752 2.653
H -3.502 2.395 -0.681 -1.107 3.003 1.667
H -2.288 -1.506 -0.914 0.642 3.061 2.060
H 0.261 0.732 -1.075 2.195 2.059 -0.268
H -0.102 0.372 0.055 2.157 -1.429 1.686
H -0.057 -0.009 -0.179 1.938 0.416 3.259
H 0.938 0.594 -0.389 -0.035 -0.895 2.585
H -0.643 0.240 0.133 1.862 -0.455 -0.874
H -0.561 0.202 0.224 0.888 0.771 -1.587
H 0.053 0.562 -0.479 -0.097 -1.686 0.056
H 0.774 1.924 -2.892 -0.178 -1.086 -2.834
H -0.460 0.791 -0.002 0.110 -2.708 -2.215
H 0.188 0.469 -0.126 -2.217 -2.569 -1.217
H 1.116 -0.303 1.664 -2.592 -1.529 -2.675
H 0.490 0.302 -0.560 -2.234 -0.452 0.031
H -0.106 -1.936 0.995 -1.655 0.521 -1.453